## Geometry, calculated (gas phase, Å, at the energy minimum)

20
C6H11O2P
H 2.15 -0.52 0.56
H -3.40 0.27 -0.06
C -2.41 0.71 -0.18
O 3.15 -1.47 -1.50
H -1.88 0.19 -0.97
C 0.12 1.33 1.01
H -0.63 -1.50 0.55
C 0.71 0.82 -0.25
H -2.07 -1.74 1.55
C 2.16 -0.57 -1.64
H -2.54 1.75 -0.46
C 1.68 -0.10 -0.32
H 0.31 1.19 -1.19
P -1.55 0.61 1.44
H -0.52 -1.41 2.32
H 3.40 -1.72 -2.40
C -1.14 -1.18 1.45
O 1.74 -0.22 -2.71
H -0.03 2.41 0.96
H 0.77 1.13 1.86
SMILES: CP(C)C/C=C/C(=O)O

18
C4H9N4P
H -1.54 -2.43 0.16
H 1.83 1.74 -0.49
C 2.13 0.70 -0.52
P 0.98 -0.35 0.45
H -2.55 -2.27 -1.28
H 0.75 1.66 1.83
N -2.49 0.32 -1.16
N -0.53 0.21 -0.24
H 3.12 0.58 -0.09
C -1.56 -0.51 -0.75
H 0.16 0.19 2.66
C -1.61 -1.99 -0.83
C 0.94 0.60 2.01
H -0.79 -2.38 -1.42
N -0.87 1.53 -0.36
H 1.90 0.48 2.50
H 2.16 0.35 -1.55
N -2.03 1.57 -0.90
SMILES: Cc1nnnn1P(C)C

26
C12H9F3N2
H -1.48 1.90 0.32
H 3.75 1.83 -2.31
H 3.03 3.01 -0.26
F 0.09 -1.34 3.78
C 0.55 0.72 -2.14
C -1.40 -0.22 0.11
N -2.00 -1.14 -0.65
F 0.40 -3.31 2.95
C -1.26 1.17 -0.46
C -2.07 -2.37 -0.15
C 1.85 0.88 -2.62
H 0.73 2.72 0.59
C 2.34 2.36 -0.79
C 1.04 2.20 -0.31
H 2.16 0.37 -3.51
C -0.50 -2.33 3.10
F -1.49 -2.81 3.85
H -0.15 0.08 -2.66
C 0.14 1.38 -0.98
H -2.00 1.29 -1.25
H -2.55 -3.12 -0.77
C 2.74 1.70 -1.94
C -1.02 -1.85 1.76
C -0.88 -0.54 1.36
N -1.61 -2.79 1.02
H -0.39 0.19 1.97
SMILES: FC(F)(F)c1cc(Cc2ccccc2)ncn1

30
C10H15N3OSi
H 1.39 -2.55 -0.13
H 0.44 1.17 2.78
H 1.27 -0.48 3.59
N -0.42 -0.61 -2.89
C 0.25 1.61 0.94
C 1.50 -2.35 0.93
C 0.31 -0.94 3.35
H 2.45 -1.85 1.09
C -1.55 -2.15 1.28
H -0.50 -0.34 3.78
H 0.28 -1.90 3.87
H 1.52 -3.30 1.47
H 0.04 3.45 -1.96
C -0.12 1.28 -1.76
H -0.58 0.60 -5.01
H 0.37 3.71 0.50
C -0.42 1.38 -4.27
Si 0.08 -1.28 1.52
N -0.30 -0.95 -1.64
H -1.57 -3.08 1.86
N -0.32 0.73 -2.99
H 0.50 1.92 -4.49
C 0.23 2.73 0.06
C 0.08 0.31 0.51
C 0.05 2.59 -1.30
O 0.44 1.96 2.24
C -0.10 0.19 -0.89
H -1.25 2.08 -4.28
H -2.38 -1.53 1.61
H -1.69 -2.40 0.23
SMILES: Cn1nnc2c([Si](C)(C)C)c(O)ccc21